Conformers, computed (gas phase, atoms numbered as in the SMILES, hydrogens last, ±0.1 kcal/mol)

**O=C(N[C@@]12CSCC[C@H]1[C@H](CO)CN2)c1ccc2ccccc2n1**

conformer  shape                                                                                                                                                                                      energy above the lowest (kcal/mol)
1          O1-C2-N3-C4 4°; C2-N3-C4-C5 69°; C9-C10-C11-O12 62°; C10-C11-O12-H36 178°; O1-C2-C15-C16 -1°; N3 on C4 axial; N14 on C4 equatorial; C10 on C9 equatorial; hydrogen bond N14-H···O1 2.24 Å  0.00
2          O1-C2-N3-C4 6°; C2-N3-C4-C5 70°; C9-C10-C11-O12 63°; C10-C11-O12-H36 -77°; O1-C2-C15-C16 1°; N3 on C4 axial; N14 on C4 equatorial; C10 on C9 equatorial; hydrogen bond N14-H···O1 2.21 Å   1.30
3          O1-C2-N3-C4 3°; C2-N3-C4-C5 144°; C9-C10-C11-O12 79°; C10-C11-O12-H36 -62°; O1-C2-C15-C16 1°; N3 on C4 axial; N14 on C4 equatorial; C10 on C9 equatorial; hydrogen bond N3-H···N24 2.12 Å  3.24
4          O1-C2-N3-C4 -2°; C2-N3-C4-C5 71°; C9-C10-C11-O12 60°; C10-C11-O12-H36 -177°; O1-C2-C15-C16 -1°; hydrogen bond N14-H···O1 2.27 Å                                                            5.14
5          O1-C2-N3-C4 -1°; C2-N3-C4-C5 71°; C9-C10-C11-O12 61°; C10-C11-O12-H36 -75°; O1-C2-C15-C16 0°; hydrogen bond N14-H···O1 2.28 Å                                                              5.85

**CC(=O)c1ccc2cccc(CO)c2c1**

conformer  shape                                                          energy above the lowest (kcal/mol)
1          C1-C2-C4-C5 -180°; C10-C11-C12-O13 117°; C11-C12-O13-H26 -53°  0.00
2          C1-C2-C4-C5 177°; C10-C11-C12-O13 -116°; C11-C12-O13-H26 177°  1.53
3          C1-C2-C4-C5 -180°; C10-C11-C12-O13 1°; C11-C12-O13-H26 -178°   1.58
4          C1-C2-C4-C5 0°; C10-C11-C12-O13 1°; C11-C12-O13-H26 -178°      1.64
5          C1-C2-C4-C5 1°; C10-C11-C12-O13 -6°; C11-C12-O13-H26 -70°      1.68

**C#CNC(=O)NF**

conformer  shape                               energy above the lowest (kcal/mol)
1          C2-N3-C4-O5 178°; N3-C4-N6-F7 163°  0.00
2          C2-N3-C4-O5 -161°; N3-C4-N6-F7 41°  0.84
3          C2-N3-C4-O5 2°; N3-C4-N6-F7 177°    2.80

**C=C/C=C(\C)C(=O)C#CC**

conformer  shape                               energy above the lowest (kcal/mol)
1          C1-C2-C3-C4 180°; C3-C4-C6-O7 180°  0.00
2          C1-C2-C3-C4 -180°; C3-C4-C6-O7 0°   2.29
3          C1-C2-C3-C4 35°; C3-C4-C6-O7 -180°  3.24
4          C1-C2-C3-C4 38°; C3-C4-C6-O7 0°     5.59